Vibrations, computed (isolated molecules, harmonic):

**CCO[C@@]1(F)CSC[C@H]2[C@H](NC(C)=O)SCC[C@@H]21, C12H20FNO2S2**

Vibrational wavenumbers, cm⁻¹: 25, 31, 46, 60, 66, 76, 93, 114, 131, 168, 203, 208, 240, 253, 266, 281, 289, 307, 329, 336, 369, 381, 432, 447, 468, 482, 518, 540, 597, 616, 638, 671, 708, 758, 790, 817, 830, 840, 850, 863, 889, 920, 938, 974, 1006, 1018, 1034, 1059, 1068, 1074, 1079, 1092, 1128, 1134, 1145, 1150, 1161, 1179, 1192, 1208, 1236, 1248, 1269, 1278, 1295, 1301, 1318, 1326, 1328, 1337, 1352, 1381, 1387, 1401, 1406, 1408, 1435, 1458, 1466, 1474, 1479, 1493, 1494, 1496, 1509, 1533, 1539, 1750, 3007, 3031, 3037, 3042, 3047, 3051, 3053, 3058, 3061, 3076, 3088, 3107, 3117, 3122, 3128, 3132, 3139, 3141, 3152, 3632
Zero-point energy: 8.630 eV
Entropy at 298.15 K (vibrations below 60 cm^-1 counted as 60): 598.4 J/(mol K)
Rotational constants (GHz): 0.590, 0.215, 0.172

**CCO[C@@]1(N)C[C@@H](O)NCN1, C6H15N3O2**

Vibrational wavenumbers, cm⁻¹: 54, 96, 127, 156, 200, 254, 298, 321, 333, 338, 369, 380, 401, 468, 481, 526, 548, 598, 697, 797, 824, 831, 834, 873, 892, 919, 1001, 1009, 1035, 1059, 1084, 1099, 1110, 1130, 1146, 1166, 1196, 1219, 1268, 1287, 1308, 1315, 1343, 1357, 1386, 1402, 1411, 1429, 1445, 1475, 1481, 1490, 1493, 1504, 1510, 1540, 1643, 3011, 3034, 3048, 3056, 3066, 3082, 3112, 3128, 3134, 3136, 3476, 3509, 3519, 3618, 3819
Zero-point energy: 6.305 eV
Entropy at 298.15 K (vibrations below 60 cm^-1 counted as 60): 430.3 J/(mol K)
Rotational constants (GHz): 2.210, 0.639, 0.591